Conformers, calculated (gas phase, atoms numbered as in the SMILES, hydrogens last, machine-learned potential, ±0.004 eV)

Sc1cscc1Cc1ccccc1

conformer,shape,relative energy (eV)
1,H14-S1-C2-C3 132°; C5-C6-C7-C8 -112°; C6-C7-C8-C9 38°,0.000
2,H14-S1-C2-C3 -30°; C5-C6-C7-C8 -114°; C6-C7-C8-C9 38°,0.069
3,H14-S1-C2-C3 -1°; C5-C6-C7-C8 -79°; C6-C7-C8-C9 -68°,0.121
4,H14-S1-C2-C3 2°; C5-C6-C7-C8 -81°; C6-C7-C8-C9 -76°,0.123

ClC#Cn1nnc(/N=N/c2c(Br)cnc3nnoc23)n1

conformer,shape,relative energy (eV)
1,N6-C7-N8-N9 2°; N8-N9-C10-C11 -176°,0.000
2,N6-C7-N8-N9 -173°; N8-N9-C10-C11 -175°,0.022

NCN1C[C@H](CO)CC1=O

conformer,shape,relative energy (eV)
1,H11-N1-C2-N3 59°; N1-C2-N3-C4 -81°; C4-C5-C6-O7 64°; C5-C6-O7-H20 -178°,0.000
2,H11-N1-C2-N3 62°; N1-C2-N3-C4 81°; C4-C5-C6-O7 59°; C5-C6-O7-H20 179°,0.013
3,H11-N1-C2-N3 62°; N1-C2-N3-C4 81°; C4-C5-C6-O7 -61°; C5-C6-O7-H20 -176°,0.021
4,H11-N1-C2-N3 79°; N1-C2-N3-C4 70°; C4-C5-C6-O7 60°; C5-C6-O7-H20 -180°,0.037
5,H11-N1-C2-N3 -59°; N1-C2-N3-C4 81°; C4-C5-C6-O7 177°; C5-C6-O7-H20 178°,0.047